Calculated conformers (gas phase, atoms numbered as in the SMILES, hydrogens last, machine-learned potential, ±0.4 kJ/mol)

**CN(/C=C\CN)C[N+](=O)[O-]**

conformer,shape,energy above the lowest (kJ/mol)
1,C1-N2-C3-C4 148°; C3-C4-C5-N6 -111°; C4-C5-N6-H18 -176°; C1-N2-C7-N8 -78°; N2-C7-N8-O9 -177°,0.0
2,C1-N2-C3-C4 2°; C3-C4-C5-N6 -106°; C4-C5-N6-H18 -63°; C1-N2-C7-N8 -76°; N2-C7-N8-O9 -179°,3.1
3,C1-N2-C3-C4 -166°; C3-C4-C5-N6 -103°; C4-C5-N6-H18 -64°; C1-N2-C7-N8 -82°; N2-C7-N8-O9 -151°,3.2
4,C1-N2-C3-C4 -163°; C3-C4-C5-N6 48°; C4-C5-N6-H18 -43°; C1-N2-C7-N8 -74°; N2-C7-N8-O9 -177°,5.4

**CC(C)CC#CCF**

conformer,shape,energy above the lowest (kJ/mol)
1,C1-C2-C4-C5 62°,0.0
2,C1-C2-C4-C5 62°,0.4

**N#Cc1ccc([C@H]2O[C@H]2B(O)O)cc1**

conformer,shape,energy above the lowest (kJ/mol)
1,C5-C6-C7-O8 -160°; O8-C9-B10-O11 -178°; C9-B10-O11-H19 -180°; C9-B10-O12-H20 -1°,0.0
2,C5-C6-C7-O8 -165°; O8-C9-B10-O11 -179°; C9-B10-O11-H19 0°; C9-B10-O12-H20 -2°,12.1
3,C5-C6-C7-O8 174°; O8-C9-B10-O11 -176°; C9-B10-O11-H19 0°; C9-B10-O12-H20 179°,12.5

**N=C(CCN)OCOC(F)(F)F**

conformer,shape,energy above the lowest (kJ/mol)
1,N1-C2-C3-C4 -24°; C2-C3-C4-N5 65°; C3-C4-N5-H18 65°; N1-C2-O6-C7 -3°; C2-O6-C7-O8 -179°; hydrogen bond N1-H···N5 2.19 Å,0.0
2,N1-C2-C3-C4 -24°; C2-C3-C4-N5 65°; C3-C4-N5-H18 -178°; N1-C2-O6-C7 -2°; C2-O6-C7-O8 -179°; hydrogen bond N1-H···N5 2.19 Å,0.1
3,N1-C2-C3-C4 100°; C2-C3-C4-N5 -64°; C3-C4-N5-H18 -174°; N1-C2-O6-C7 -1°; C2-O6-C7-O8 -179°,0.9
4,N1-C2-C3-C4 -23°; C2-C3-C4-N5 64°; C3-C4-N5-H18 -179°; N1-C2-O6-C7 -9°; C2-O6-C7-O8 -83°; hydrogen bond N1-H···N5 2.18 Å,2.7
5,N1-C2-C3-C4 -108°; C2-C3-C4-N5 180°; C3-C4-N5-H18 71°; N1-C2-O6-C7 3°; C2-O6-C7-O8 179°,5.4

**CS/C=C/C=C/C=C\OC(C)=O**

conformer,shape,energy above the lowest (kJ/mol)
1,C1-S2-C3-C4 0°; C3-C4-C5-C6 179°; C5-C6-C7-C8 179°; C7-C8-O9-C10 -176°; C8-O9-C10-C11 -178°,0.0
2,C1-S2-C3-C4 153°; C3-C4-C5-C6 -180°; C5-C6-C7-C8 -180°; C7-C8-O9-C10 -179°; C8-O9-C10-C11 -179°,6.2
3,C1-S2-C3-C4 153°; C3-C4-C5-C6 -180°; C5-C6-C7-C8 180°; C7-C8-O9-C10 -178°; C8-O9-C10-C11 -178°,6.3
4,C1-S2-C3-C4 180°; C3-C4-C5-C6 -180°; C5-C6-C7-C8 -180°; C7-C8-O9-C10 180°; C8-O9-C10-C11 -180°,6.9
5,C1-S2-C3-C4 -147°; C3-C4-C5-C6 28°; C5-C6-C7-C8 -179°; C7-C8-O9-C10 -179°; C8-O9-C10-C11 -179°,17.9

**CS/C=C/C=C\C=C\OC(C)=O**

conformer,shape,energy above the lowest (kJ/mol)
1,C1-S2-C3-C4 -152°; C3-C4-C5-C6 180°; C5-C6-C7-C8 180°; C7-C8-O9-C10 179°; C8-O9-C10-C11 180°,0.0
2,C1-S2-C3-C4 -153°; C3-C4-C5-C6 179°; C5-C6-C7-C8 -179°; C7-C8-O9-C10 178°; C8-O9-C10-C11 178°,0.1
3,C1-S2-C3-C4 -179°; C3-C4-C5-C6 -179°; C5-C6-C7-C8 179°; C7-C8-O9-C10 -7°; C8-O9-C10-C11 180°,14.3